# Computed bond dissociation enthalpies of Cc1ccc(CNC(=O)CN)cc1 (gas phase, 298.15 K, ±2 kJ/mol)

bond: radicals formed, bond dissociation enthalpy (kJ/mol)
C-H: Cc1c[c]c(CNC(=O)CN)cc1 + [H] (hydrogen atom), 469.9
C-H: Cc1[c]cc(CNC(=O)CN)cc1 + [H] (hydrogen atom), 469.7
N-H: Cc1ccc(C[N]C(=O)CN)cc1 + [H] (hydrogen atom), 454.0
C-C: [CH3] (methyl radical) + NCC(=O)NCc1cc[c]cc1, 431.7
N-H: Cc1ccc(CNC(=O)C[NH])cc1 + [H] (hydrogen atom), 417.1
C-N: Cc1ccc(C[NH])cc1 + NC[C]=O, 411.1
C-C: Cc1cc[c]cc1 + [CH2]NC(=O)CN, 401.7
C-H: [CH2]c1ccc(CNC(=O)CN)cc1 + [H] (hydrogen atom), 373.7
C-N: [CH2]c1ccc(C)cc1 + [NH]C(=O)CN, 355.8
C-N: [CH2]C(=O)NCc1ccc(C)cc1 + [NH2] (amino radical), 352.6
C-H: Cc1ccc(CNC(=O)[CH]N)cc1 + [H] (hydrogen atom), 349.2
C-C: Cc1ccc(CN[C]=O)cc1 + [CH2]N, 345.6
C-H: Cc1ccc([CH]NC(=O)CN)cc1 + [H] (hydrogen atom), 341.7